Computed proton affinities (gas phase, 298.15 K, ±0.6 kcal/mol):

**CC(=O)CC1CCC=C1Cc1ccccc1**

ion formed: atom, proton affinity (kcal/mol)
CC(=[OH+])CC1CCC=C1Cc1ccccc1: O, 210.9

**CC(=O)CC1CCC=C1NC(C)=O**

CC(=O)CC1CCC=C1NC(C)=[OH+]: O, 223.2
CC(=O)NC1=CCCC1CC(C)=[OH+]: O, 219.1

**CC(=O)NC1C=CCC1**

CC(=[OH+])NC1C=CCC1: O, 218.3